Calculated bonds broken and formed (gas phase, 298.15 K, bond dissociation enthalpies in kcal/mol, machine-learned potential, ±0.5 kcal/mol):

C=CCOC=CCCO + CCl → C=CCOC=CC + OCCCl; broken C-C in C=CCOC=CCCO 101.6, C-Cl in CCl 83.6; formed C-C in C=CCOC=CC 101.7, C-Cl in OCCCl 86.0; ΔH 185.2 - 187.7 = -2.5 kcal/mol